Conformers, calculated (isolated molecules, atoms numbered as in the SMILES, hydrogens last, ±0.4 kJ/mol)

C=C[C@@H]1CCCC[C@@H]1S(N)(=O)=O

| conformer | shape | energy above the lowest (kJ/mol) |
| --- | --- | --- |
| 1 | C1-C2-C3-C4 -117°; C7-C8-S9-N10 -55°; C8-S9-N10-H26 134°; C2 on C3 axial; S9 on C8 equatorial | 0.00 |
| 2 | C1-C2-C3-C4 -104°; C7-C8-S9-N10 -171°; C8-S9-N10-H26 106°; C2 on C3 axial; S9 on C8 equatorial | 3.93 |
| 3 | C1-C2-C3-C4 -11°; C7-C8-S9-N10 69°; C8-S9-N10-H26 -123°; C2 on C3 axial; S9 on C8 equatorial | 6.24 |
| 4 | C1-C2-C3-C4 -18°; C7-C8-S9-N10 -178°; C8-S9-N10-H26 -117°; C2 on C3 axial; S9 on C8 equatorial | 9.61 |
| 5 | C1-C2-C3-C4 -122°; C7-C8-S9-N10 155°; C8-S9-N10-H26 -119°; C2 on C3 equatorial; S9 on C8 axial | 10.11 |

C=C[C@@H]1CCCC[C@H]1S(N)(=O)=O

| conformer | shape | energy above the lowest (kJ/mol) |
| --- | --- | --- |
| 1 | C1-C2-C3-C4 -115°; C7-C8-S9-N10 -163°; C8-S9-N10-H26 136°; C2 on C3 equatorial; S9 on C8 equatorial | 0.00 |
| 2 | C1-C2-C3-C4 -106°; C7-C8-S9-N10 80°; C8-S9-N10-H26 101°; C2 on C3 equatorial; S9 on C8 equatorial | 3.70 |
| 3 | C1-C2-C3-C4 -110°; C7-C8-S9-N10 -50°; C8-S9-N10-H26 109°; C2 on C3 equatorial; S9 on C8 equatorial | 7.05 |
| 4 | C1-C2-C3-C4 10°; C7-C8-S9-N10 -52°; C8-S9-N10-H26 109°; C2 on C3 equatorial; S9 on C8 equatorial | 10.00 |
| 5 | C1-C2-C3-C4 -121°; C7-C8-S9-N10 -169°; C8-S9-N10-H26 -123°; C2 on C3 axial; S9 on C8 axial | 11.13 |

CC(=O)C[C@H]1CC[C@H]([N+](=O)[O-])CC1

| conformer | shape | energy above the lowest (kJ/mol) |
| --- | --- | --- |
| 1 | C1-C2-C4-C5 169°; C2-C4-C5-C6 168°; C7-C8-N9-O10 119°; C4 on C5 equatorial; N9 on C8 equatorial | 0.00 |
| 2 | C1-C2-C4-C5 180°; C2-C4-C5-C6 -63°; C7-C8-N9-O10 119°; C4 on C5 equatorial; N9 on C8 equatorial | 4.59 |
| 3 | C1-C2-C4-C5 73°; C2-C4-C5-C6 60°; C7-C8-N9-O10 121°; C4 on C5 equatorial; N9 on C8 equatorial | 4.76 |
| 4 | C1-C2-C4-C5 108°; C2-C4-C5-C6 -57°; C7-C8-N9-O10 118°; C4 on C5 equatorial; N9 on C8 equatorial | 7.92 |